**Reaction enthalpies from bond strengths (calculated, isolated molecules, 298.15 K, bond dissociation enthalpies in kJ/mol, from a machine-learned potential, ±2 kJ/mol)**

CC(=O)Oc1ccc(Br)o1 + methane, C → COc1ccc(Br)o1 + acetaldehyde, CC=O; broken O-C in CC(=O)Oc1ccc(Br)o1 225, C-H in methane, C 438; formed O-C in COc1ccc(Br)o1 184, C-H in acetaldehyde, CC=O 373; ΔH 663 - 557 = 106 kJ/mol